A distorted molecule, calculated positions (Å) and forces (kcal/mol/Å, ±0.2). Atoms in the order of the SMILES, hydrogens last

# C=C/C=C(/COC)C(=O)C#CC

Energy above the relaxed shape: 194.1 kcal/mol

atom x y z Fx Fy Fz
C1 -2.576 -1.115 1.833 129.7 73.6 -94.9
C2 -1.346 -0.984 1.109 -114.1 51.7 25.2
C3 -1.134 0.196 0.388 143.5 7.2 -41.9
C4 0.353 0.447 -0.383 -645.0 438.6 156.3
C5 0.370 1.975 -1.018 -184.9 -88.6 -74.7
O6 -0.822 2.775 -0.590 26.3 -70.1 25.6
C7 -0.804 4.039 -1.080 85.6 27.1 -69.4
C8 1.213 -0.221 -0.619 469.5 -428.7 -115.9
O9 2.154 0.106 -1.370 37.5 23.9 -26.4
C10 1.356 -1.638 -0.162 27.2 -135.1 54.7
C11 1.644 -2.837 0.237 -51.4 235.3 -60.5
C12 1.903 -4.113 0.658 89.2 -14.9 -40.3
H13 -2.691 -2.008 2.211 -39.1 -93.1 57.3
H14 -3.050 -0.202 1.793 -48.6 26.0 16.5
H15 -0.730 -1.766 1.004 52.7 -59.6 -5.7
H16 -1.750 1.080 0.445 -1.3 -2.1 -4.2
H17 0.310 1.943 -2.173 16.1 1.2 45.6
H18 1.159 2.235 -0.575 147.9 79.3 60.3
H19 -0.683 3.960 -2.219 -14.9 9.0 23.5
H20 0.234 4.559 -0.851 -50.8 -8.4 5.7
H21 -1.695 4.592 -0.850 -2.2 4.3 10.3
H22 1.081 -4.634 0.686 -104.6 -70.2 2.8
H23 2.541 -4.544 -0.111 4.0 -11.3 1.8
H24 2.376 -4.243 1.562 27.8 4.8 48.5